Vibrations of C[S@@](=O)/C=C\OCc1ccc(Cl)cc1, C10H11ClO2S (computed, isolated molecules, harmonic)

Harmonic vibrations (cm^-1): 15, 23, 30, 49, 95, 122, 201, 214, 239, 276, 290, 316, 348, 356, 366, 413, 454, 490, 528, 624, 641, 675, 690, 720, 739, 799, 820, 840, 848, 924, 954, 958, 970, 986, 990, 1034, 1045, 1104, 1120, 1121, 1128, 1196, 1209, 1237, 1294, 1315, 1324, 1337, 1366, 1401, 1441, 1456, 1470, 1502, 1532, 1623, 1649, 1678, 3030, 3043, 3111, 3150, 3154, 3156, 3175, 3187, 3213, 3214, 3215
Zero-point energy: 5.160 eV
Entropy at 298.15 K (vibrations below 60 cm^-1 counted as 60): 504.6 J/(mol K)
Rotational constants (GHz): 1.058, 0.235, 0.204